Computed bonds broken and formed (isolated molecules, 298.15 K, bond dissociation enthalpies in kJ/mol, ±2 kJ/mol)

C=COC(C=C)CCO + chloromethane (CCl) -> C=COC(C)C=C + OCCCl
Broken: C-C in C=COC(C=C)CCO 312.9, C-Cl in chloromethane (CCl) 349.7
Formed: C-C in C=COC(C)C=C 310.1, C-Cl in OCCCl 360.0
ΔH = 662.6 - 670.1 = -7.5 kJ/mol

C[Si](C)(C)CC(O)C#N + methane (C) -> acetonitrile (CC#N) + C[Si](C)(C)CCO
Broken: C-C in C[Si](C)(C)CC(O)C#N 472.8, C-H in methane (C) 438.0
Formed: C-C in acetonitrile (CC#N) 511.7, C-H in C[Si](C)(C)CCO 391.3
ΔH = 910.8 - 903.0 = 7.8 kJ/mol